## Reaction energies, computed (gas phase, 298.15 K, from a machine-learned potential, ±0.03 eV)

| reaction | heat of reaction (eV) |
| --- | --- |
| CSc1ccc(-c2ccc(C(F)(F)F)cc2)cc1 + nitric acid, O[N+](=O)[O-] -> CSc1ccc(-c2ccc(C(F)(F)F)c([N+](=O)[O-])c2)cc1 + water, O | -0.971 |
| CSc1ccc(-c2cccs2)cc1 + nitric acid, O[N+](=O)[O-] -> CSc1ccc(-c2ccc([N+](=O)[O-])s2)cc1 + water, O | -1.177 |
| CSc1ccc(Br)cc1 + hydrogen chloride, Cl -> CSc1ccc(Cl)cc1 + hydrogen bromide, Br | 0.045 |
| CSc1ccc(C(C)=O)cc1 + methane, C -> ethane, CC + CSc1ccc(C=O)cc1 | 0.373 |
| CSc1ccc(C(N)=O)cc1 + nitric acid, O[N+](=O)[O-] -> CSc1ccc(C(N)=O)cc1[N+](=O)[O-] + water, O | -1.036 |
| CSc1ccc(C=O)cc1 + hydrogen, [H][H] -> CSc1ccc(CO)cc1 | -0.562 |